Enthalpies of isomers (calculated, gas phase, 298.15 K)

C11H11N (±0.5 kcal/mol)

| isomer | enthalpy above the lowest of these (kcal/mol) |
| --- | --- |
| C#CC[C@@H]1C[C@H]1c1ccncc1 | 41.8 |
| C#C[C@@H]1CC[C@H]1c1ccncc1 | 39.1 |
| N#CC[C@@H]1C[C@@H]1c1ccccc1 | 2.6 |
| N#C[C@@H]1C[C@@H]1Cc1ccccc1 | 2.2 |
| (4-cyanophenyl)cyclobutane, N#Cc1ccc(C2CCC2)cc1 | 0.6 |
| N#C[C@@H]1CC[C@H]1c1ccccc1 | 0.0 |

C9H10O2 (±0.2 kcal/mol)

| isomer | enthalpy above the lowest of these (kcal/mol) |
| --- | --- |
| C=COC/C=C\c1ccco1 | 0.7 |
| C=COC/C=C/c1ccco1 | 0.0 |

C6H15N3 (±0.19 kcal/mol)

| isomer | enthalpy above the lowest of these (kcal/mol) |
| --- | --- |
| C[C@@H]1NC[C@H](N(C)C)N1 | 1.4 |
| C[C@@H]1NC[C@@H](N(C)C)N1 | 0.0 |

C17H28OS4 (±0.3 kcal/mol)

| isomer | enthalpy above the lowest of these (kcal/mol) |
| --- | --- |
| C1CS[C@@H](CS[C@H]2C[C@@H]3CS[C@@H]4CCCC[C@@]34CSCO2)C1 | 6.4 |
| C1CS[C@@H](CS[C@@H]2C[C@@H]3CS[C@H]4CCCC[C@@]34CSCO2)C1 | 4.1 |
| C1CS[C@@H](CS[C@@H]2C[C@H]3CS[C@H]4CCCC[C@@]34CSCO2)C1 | 1.6 |
| C1CS[C@@H](CS[C@@H]2C[C@@H]3CS[C@@H]4CCCC[C@]34CSCO2)C1 | 0.0 |